Conformers, calculated (gas phase, atoms numbered as in the SMILES, hydrogens last, from a machine-learned potential, ±0.004 eV):

CCC(=O)N[C@@H]1CCC[C@@H](C)[C@H]2CCCCC[C@@H]21:

{"conformer": "1", "shape": "C1-C2-C3-O4 16°; C2-C3-N5-C6 -174°; C3-N5-C6-C7 -156°", "relative_energy_ev": 0.000}
{"conformer": "2", "shape": "C1-C2-C3-O4 -4°; C2-C3-N5-C6 -178°; C3-N5-C6-C7 -150°", "relative_energy_ev": 0.012}
{"conformer": "3", "shape": "C1-C2-C3-O4 130°; C2-C3-N5-C6 -179°; C3-N5-C6-C7 -154°", "relative_energy_ev": 0.050}
{"conformer": "4", "shape": "C1-C2-C3-O4 1°; C2-C3-N5-C6 14°; C3-N5-C6-C7 -149°", "relative_energy_ev": 0.102}

CCC(=O)N[C@@H]1CCC[C@@H](C)[C@H]2CCCCC[C@H]21:

{"conformer": "1", "shape": "C1-C2-C3-O4 -10°; C2-C3-N5-C6 175°; C3-N5-C6-C7 -80°", "relative_energy_ev": 0.000}
{"conformer": "2", "shape": "C1-C2-C3-O4 0°; C2-C3-N5-C6 -9°; C3-N5-C6-C7 -90°", "relative_energy_ev": 0.096}
{"conformer": "3", "shape": "C1-C2-C3-O4 -27°; C2-C3-N5-C6 175°; C3-N5-C6-C7 -77°", "relative_energy_ev": 0.138}
{"conformer": "4", "shape": "C1-C2-C3-O4 1°; C2-C3-N5-C6 175°; C3-N5-C6-C7 -84°", "relative_energy_ev": 0.184}
{"conformer": "5", "shape": "C1-C2-C3-O4 1°; C2-C3-N5-C6 180°; C3-N5-C6-C7 61°", "relative_energy_ev": 0.224}

CC(C)C1C=C1:

{"conformer": "1", "shape": "C1-C2-C4-C5 -149°", "relative_energy_ev": 0.000}
{"conformer": "2", "shape": "C1-C2-C4-C5 90°", "relative_energy_ev": 0.008}

CC(=O)O[C@@](O)(C#N)Cc1ccco1:

{"conformer": "1", "shape": "C1-C2-O4-C5 -176°; C2-O4-C5-O6 -58°; O4-C5-O6-H18 64°; O4-C5-C9-C10 -55°; C5-C9-C10-C11 -85°; hydrogen bond O6-H···O3 2.03 Å", "relative_energy_ev": 0.000}
{"conformer": "2", "shape": "C1-C2-O4-C5 -178°; C2-O4-C5-O6 -56°; O4-C5-O6-H18 63°; O4-C5-C9-C10 58°; C5-C9-C10-C11 77°; hydrogen bond O6-H···O3 2.00 Å", "relative_energy_ev": 0.029}
{"conformer": "3", "shape": "C1-C2-O4-C5 -179°; C2-O4-C5-O6 -56°; O4-C5-O6-H18 64°; O4-C5-C9-C10 66°; C5-C9-C10-C11 -86°; hydrogen bond O6-H···O3 2.01 Å", "relative_energy_ev": 0.045}
{"conformer": "4", "shape": "C1-C2-O4-C5 173°; C2-O4-C5-O6 59°; O4-C5-O6-H18 -63°; O4-C5-C9-C10 -47°; C5-C9-C10-C11 -92°; hydrogen bond O6-H···O3 2.01 Å", "relative_energy_ev": 0.071}
{"conformer": "5", "shape": "C1-C2-O4-C5 -179°; C2-O4-C5-O6 -178°; O4-C5-O6-H18 -76°; O4-C5-C9-C10 48°; C5-C9-C10-C11 -116°", "relative_energy_ev": 0.122}

O=[N+]([O-])C/C(=N/O)OC(F)(F)F:

{"conformer": "1", "shape": "O1-N2-C4-C5 -166°; N2-C4-C5-N6 -109°; C5-N6-O7-H15 -179°; C4-C5-O8-C9 33°; C5-O8-C9-F10 172°", "relative_energy_ev": 0.000}
{"conformer": "2", "shape": "O1-N2-C4-C5 -18°; N2-C4-C5-N6 109°; C5-N6-O7-H15 180°; C4-C5-O8-C9 -86°; C5-O8-C9-F10 -175°", "relative_energy_ev": 0.027}
{"conformer": "3", "shape": "O1-N2-C4-C5 -168°; N2-C4-C5-N6 -111°; C5-N6-O7-H15 -1°; C4-C5-O8-C9 37°; C5-O8-C9-F10 171°", "relative_energy_ev": 0.085}

CN[C@@H](O)[C@H](C)C1CC1:

{"conformer": "1", "shape": "C1-N2-C3-O4 60°; N2-C3-O4-H15 78°; N2-C3-C5-C6 64°; C3-C5-C7-C8 -154°", "relative_energy_ev": 0.000}
{"conformer": "2", "shape": "C1-N2-C3-O4 64°; N2-C3-O4-H15 -71°; N2-C3-C5-C6 -64°; C3-C5-C7-C8 -80°", "relative_energy_ev": 0.014}
{"conformer": "3", "shape": "C1-N2-C3-O4 66°; N2-C3-O4-H15 -65°; N2-C3-C5-C6 74°; C3-C5-C7-C8 -148°", "relative_energy_ev": 0.035}
{"conformer": "4", "shape": "C1-N2-C3-O4 64°; N2-C3-O4-H15 -169°; N2-C3-C5-C6 75°; C3-C5-C7-C8 -148°", "relative_energy_ev": 0.063}
{"conformer": "5", "shape": "C1-N2-C3-O4 60°; N2-C3-O4-H15 -175°; N2-C3-C5-C6 68°; C3-C5-C7-C8 169°", "relative_energy_ev": 0.071}